Computed geometry of O=S(=O)(N[C@H]1NC[C@H]2CC[C@H]2S1)c1ccccc1O, C12H16N2O3S2 (isolated molecules, Å, at the energy minimum):

35
O=S(=O)(N[C@H]1NC[C@H]2CC[C@H]2S1)c1ccccc1O C12H16N2O3S2
C 2.3048 2.7405 -0.4008
C 1.4840 2.1108 -1.3422
C -0.7150 -2.3248 2.5448
H -1.4829 -1.5532 2.5675
H -0.4202 -0.0931 0.9804
H -2.2377 0.2442 -0.7723
C 0.4246 -0.7369 0.7294
N -1.5968 0.0568 -1.5310
H 1.4138 1.1249 -2.9496
H 1.2220 -1.4524 -1.0292
H 1.2224 -2.5628 1.5625
C -0.7446 -1.1143 -1.3755
O -2.1734 2.2551 -2.4031
H -0.7073 -4.5012 2.2225
O 2.0959 1.4665 -2.3473
C -0.4489 2.9232 -0.1135
S -1.0400 1.4058 -2.2632
S -1.8408 -2.3126 -0.4856
O -0.2976 0.9485 -3.4061
H -0.0518 4.0979 1.6310
H 1.3217 -0.2362 1.0923
C 0.2485 -2.1142 1.3547
H 3.3742 2.6704 -0.5380
H -0.2767 -2.4238 3.5344
H -0.5238 -1.4974 -2.3677
C 0.3737 3.5379 0.8119
C 0.0940 2.2006 -1.1805
C 1.7580 3.4374 0.6607
C -1.2226 -3.6132 1.8607
H -2.2946 -3.7980 1.8605
H -0.0536 -3.8633 -0.0543
H -1.5245 3.0049 -0.0358
N 0.4952 -0.8206 -0.7242
H 2.4142 3.9187 1.3720
C -0.5940 -3.1260 0.5347

Rotational constants (GHz): 0.523, 0.246, 0.206